Relaxed molecules, calculated positions (bohr). Atoms in the order of the SMILES, hydrogens last

C/C(=C\CF)CC#N:

Double bond: C2=C3
Triple bond: C7#N8

C2=C3 E: C6 and C4 on opposite sides

atom x y z
C1 -2.353 -0.639 -1.425
C2 0.160 0.203 -0.435
C3 1.482 -0.889 1.420
C4 0.739 -3.169 2.887
F5 2.647 -4.973 2.706
C6 1.236 2.518 -1.717
C7 -0.444 4.707 -1.461
N8 -1.813 6.395 -1.240
H9 -3.786 0.792 -1.043
H10 -2.981 -2.412 -0.606
H11 -2.263 -0.869 -3.472
H12 3.281 -0.073 1.960
H13 -0.996 -4.030 2.206
H14 0.529 -2.722 4.886
H15 1.483 2.157 -3.733
H16 3.074 3.005 -0.932

CC(=O)[C@@H]1C(=O)N[C@H]1c1ccco1:

Double bonds: C2=O3, C5=O6
Aromatic bonds: C9:C10, C9:O13, C10:C11, C11:C12, C12:O13

atom x y z
C1 -2.158 6.241 -0.255
C2 -0.290 4.314 0.666
O3 1.665 4.857 1.723
C4 -1.067 1.597 0.259
C5 -3.138 0.694 2.127
O6 -5.260 1.340 2.607
N7 -1.562 -1.106 3.067
C8 0.618 -0.467 1.460
C9 1.534 -2.508 -0.213
C10 3.835 -3.594 -0.523
C11 3.541 -5.463 -2.459
C12 1.084 -5.362 -3.166
O13 -0.176 -3.567 -1.822
H14 -4.017 5.801 0.519
H15 -2.307 6.130 -2.307
H16 -1.562 8.124 0.303
H17 -1.600 1.246 -1.696
H18 -1.804 -2.399 4.441
H19 2.197 0.335 2.505
H20 5.526 -3.114 0.498
H21 4.960 -6.706 -3.212
H22 -0.021 -6.386 -4.524

CO/C(Cc1ccc(F)cc1)=N/CCC(C)=O:

Double bonds: C3=N12, C15=O17
Aromatic bonds: C5:C6, C5:C11, C6:C7, C7:C8, C8:C10, C10:C11

C3=N12 E: O2 and C13 on opposite sides

atom x y z
C1 3.015 5.832 0.993
O2 1.009 4.799 -0.478
C3 0.705 2.267 -0.305
C4 -1.484 1.409 -1.911
C5 -3.786 0.732 -0.366
C6 -4.601 2.289 1.599
C7 -6.736 1.689 3.005
C8 -8.046 -0.495 2.415
F9 -10.115 -1.089 3.767
C10 -7.296 -2.087 0.486
C11 -5.153 -1.453 -0.897
N12 2.149 0.974 1.100
C13 1.774 -1.736 1.291
C14 4.181 -3.086 0.511
C15 4.672 -2.957 -2.305
C16 7.349 -3.427 -3.144
O17 2.994 -2.529 -3.805
H18 4.819 5.030 0.420
H19 2.969 7.849 0.637
H20 2.727 5.433 2.990
H21 -0.877 -0.207 -3.032
H22 -1.932 2.943 -3.210
H23 -3.555 3.991 2.038
H24 -7.386 2.880 4.531
H25 -8.369 -3.778 0.092
H26 -4.531 -2.684 -2.407
H27 0.198 -2.442 0.164
H28 1.374 -2.174 3.265
H29 5.799 -2.308 1.525
H30 4.078 -5.092 1.001
H31 8.518 -1.831 -2.568
H32 8.110 -5.104 -2.218
H33 7.427 -3.638 -5.182

CC(=O)CC[C@@H](N=O)C(F)F:

Double bonds: C2=O3, N7=O8

C6 [C@@H]: H19, N7, C9 clockwise seen from C5

atom x y z
C1 -1.605 5.229 -0.347
C2 -1.931 2.413 -0.547
O3 -3.744 1.332 0.346
C4 0.137 0.994 -1.920
C5 -0.019 -1.864 -1.633
C6 0.128 -2.783 1.077
N7 0.121 -5.612 1.351
O8 -0.441 -6.729 -0.545
C9 2.397 -1.913 2.581
F10 4.537 -2.111 1.174
F11 2.152 0.563 3.228
H12 -1.089 6.034 -2.170
H13 -3.331 6.089 0.355
H14 -0.058 5.622 0.958
H15 1.962 1.734 -1.313
H16 -0.030 1.489 -3.920
H17 -1.796 -2.536 -2.418
H18 1.493 -2.745 -2.717
H19 -1.540 -2.202 2.152
H20 2.660 -3.007 4.301

ClCc1ccco1:

Aromatic bonds: C3:C4, C3:O7, C4:C5, C5:C6, C6:O7

atom x y z
Cl1 3.679 3.872 1.885
C2 1.422 3.223 -0.507
C3 0.280 0.684 -0.151
C4 0.563 -1.194 1.564
C5 -1.148 -3.157 0.808
C6 -2.323 -2.308 -1.297
O7 -1.477 0.044 -1.919
H8 -0.010 4.694 -0.417
H9 2.390 3.351 -2.316
H10 1.823 -1.177 3.155
H11 -1.455 -4.945 1.719
H12 -3.742 -3.088 -2.520

C=CCC[C@@H](C)C(=O)N=[N+]=[N-]:

Double bonds: C1=C2, C7=O8, N9=N10, N10=N11

C5 [C@@H]: H19, C6, C7 clockwise seen from C4

atom x y z
C1 0.587 -2.081 5.056
C2 -1.520 -1.180 4.012
C3 -1.735 1.334 2.735
C4 -2.438 1.099 -0.062
C5 -0.493 -0.330 -1.629
C6 -1.396 -0.714 -4.351
C7 1.984 1.075 -1.713
O8 2.245 3.326 -1.478
N9 4.041 -0.603 -2.213
N10 6.091 0.555 -2.415
N11 8.005 1.447 -2.621
H12 2.315 -0.988 5.059
H13 0.636 -3.919 5.941
H14 -3.215 -2.335 4.041
H15 0.037 2.371 2.927
H16 -3.192 2.455 3.675
H17 -2.691 2.981 -0.863
H18 -4.243 0.110 -0.234
H19 -0.116 -2.172 -0.788
H20 -1.753 1.103 -5.254
H21 -0.001 -1.739 -5.464
H22 -3.148 -1.793 -4.356